# Calculated proton affinities (gas phase, 298.15 K, ±0.6 kcal/mol)

## CSc1cnc(C(C)(C)C)c(C(N)=O)n1

| ion formed | atom | proton affinity (kcal/mol) |
| --- | --- | --- |
| CSc1c[nH+]c(C(C)(C)C)c(C(N)=O)n1 | N | 220.9 |
| CSc1cnc(C(C)(C)C)c(C(N)=O)[nH+]1 | N | 217.5 |
| CSc1cnc(C(C)(C)C)c(C(N)=[OH+])n1 | O | 212.7 |
| C[SH+]c1cnc(C(C)(C)C)c(C(N)=O)n1 | S | 194.1 |

## CSc1cnc(C(C)S(=O)(=O)c2cc[nH]n2)cc1S(N)(=O)=O

| ion formed | atom | proton affinity (kcal/mol) |
| --- | --- | --- |
| CSc1c[nH+]c(C(C)S(=O)(=O)c2cc[nH]n2)cc1S(N)(=O)=O | N | 226.9 |
| CSc1cnc(C(C)S(=O)(=O)c2cc[nH]n2)cc1S(N)(=O)=[OH+] | O | 201.2 |
| C[SH+]c1cnc(C(C)S(=O)(=O)c2cc[nH]n2)cc1S(N)(=O)=O | S | 200.2 |

## CSc1cnc(NC(=O)c2nnncc2CN)[nH]1

| ion formed | atom | proton affinity (kcal/mol) |
| --- | --- | --- |
| CSc1c[nH+]c(NC(=O)c2nnncc2CN)[nH]1 | N | 227.6 |
| CSc1cnc(NC(=O)c2nnncc2C[NH3+])[nH]1 | N | 218.1 |
| CSc1cnc(NC(=O)c2[nH+]nncc2CN)[nH]1 | N | 214.3 |
| CSc1cnc(NC(=[OH+])c2nnncc2CN)[nH]1 | O | 214.0 |
| CSc1cnc(NC(=O)c2n[nH+]ncc2CN)[nH]1 | N | 212.4 |
| CSc1cnc(NC(=O)c2nn[nH+]cc2CN)[nH]1 | N | 211.6 |
| C[SH+]c1cnc(NC(=O)c2nnncc2CN)[nH]1 | S | 197.6 |

## CSc1cncc(OC(F)(F)F)c1OC(F)(F)F

| ion formed | atom | proton affinity (kcal/mol) |
| --- | --- | --- |
| CSc1c[nH+]cc(OC(F)(F)F)c1OC(F)(F)F | N | 212.9 |
| C[SH+]c1cncc(OC(F)(F)F)c1OC(F)(F)F | S | 190.1 |
| CSc1cncc([OH+]C(F)(F)F)c1OC(F)(F)F | O | 164.9 |
| CSc1cncc(OC(F)(F)F)c1[OH+]C(F)(F)F | O | 163.3 |

## CSc1cnccc1NC(=O)c1ccc2ccccc2c1

| ion formed | atom | proton affinity (kcal/mol) |
| --- | --- | --- |
| CSc1c[nH+]ccc1NC(=O)c1ccc2ccccc2c1 | N | 232.7 |
| CSc1cnccc1NC(=[OH+])c1ccc2ccccc2c1 | O | 214.3 |
| C[SH+]c1cnccc1NC(=O)c1ccc2ccccc2c1 | S | 192.8 |

## CSc1cncnn1

| ion formed | atom | proton affinity (kcal/mol) |
| --- | --- | --- |
| CSc1cnc[nH+]n1 | N | 213.6 |
| CSc1cncn[nH+]1 | N | 211.6 |
| CSc1c[nH+]cnn1 | N | 203.3 |
| C[SH+]c1cncnn1 | S | 184.1 |

## CSc1cnn(C)n1

| ion formed | atom | proton affinity (kcal/mol) |
| --- | --- | --- |
| CSc1cnn(C)[nH+]1 | N | 209.1 |
| CSc1c[nH+]n(C)n1 | N | 206.8 |
| C[SH+]c1cnn(C)n1 | S | 196.6 |

## CSc1cnn[nH]1

| ion formed | atom | proton affinity (kcal/mol) |
| --- | --- | --- |
| CSc1c[nH+]n[nH]1 | N | 217.7 |
| CSc1cn[nH+][nH]1 | N | 207.8 |
| C[SH+]c1cnn[nH]1 | S | 182.1 |

## CSc1cnnc(C(=NO)[N+](=O)[O-])c1Cl

| ion formed | atom | proton affinity (kcal/mol) |
| --- | --- | --- |
| CSc1cn[nH+]c(C(=NO)[N+](=O)[O-])c1Cl | N | 217.4 |
| CSc1c[nH+]nc(C(=NO)[N+](=O)[O-])c1Cl | N | 215.6 |
| CSc1cnnc(C(=[NH+]O)[N+](=O)[O-])c1Cl | N | 189.9 |
| C[SH+]c1cnnc(C(=NO)[N+](=O)[O-])c1Cl | S | 181.0 |

## CSc1cnnc(CNC2CCC3CCCC3CCO2)n1

| ion formed | atom | proton affinity (kcal/mol) |
| --- | --- | --- |
| CSc1cn[nH+]c(CNC2CCC3CCCC3CCO2)n1 | N | 233.5 |
| CSc1cnnc(C[NH2+]C2CCC3CCCC3CCO2)n1 | N | 232.2 |
| CSc1cnnc(CNC2CCC3CCCC3CCO2)[nH+]1 | N | 221.4 |
| CSc1c[nH+]nc(CNC2CCC3CCCC3CCO2)n1 | N | 217.4 |
| C[SH+]c1cnnc(CNC2CCC3CCCC3CCO2)n1 | S | 187.3 |

## CSc1cnncc1O

| ion formed | atom | proton affinity (kcal/mol) |
| --- | --- | --- |
| CSc1cn[nH+]cc1O | N | 224.7 |
| CSc1c[nH+]ncc1O | N | 224.0 |
| C[SH+]c1cnncc1O | S | 186.8 |

## CSc1cnnn1C(=O)O

| ion formed | atom | proton affinity (kcal/mol) |
| --- | --- | --- |
| CSc1c[nH+]nn1C(=O)O | N | 206.7 |
| CSc1cn[nH+]n1C(=O)O | N | 204.5 |
| CSc1cnnn1C(O)=[OH+] | O | 188.9 |
| C[SH+]c1cnnn1C(=O)O | S | 184.1 |